Computed vibrations (isolated molecules, harmonic)

**FC(F)(F)O[C@H]1CCCc2ccccc2CC1, C13H15F3O**

Vibrational wavenumbers, cm⁻¹: 40, 51, 56, 101, 114, 138, 185, 228, 259, 302, 339, 363, 372, 406, 447, 447, 487, 498, 536, 555, 582, 608, 629, 659, 700, 733, 761, 770, 774, 788, 838, 872, 885, 903, 905, 963, 977, 997, 1004, 1020, 1028, 1068, 1082, 1093, 1135, 1151, 1174, 1177, 1185, 1194, 1215, 1221, 1251, 1265, 1274, 1312, 1326, 1331, 1337, 1355, 1372, 1383, 1390, 1399, 1414, 1434, 1479, 1486, 1489, 1496, 1501, 1521, 1532, 1628, 1653, 3033, 3037, 3048, 3053, 3056, 3072, 3082, 3086, 3097, 3101, 3116, 3163, 3166, 3189, 3204
Zero-point energy: 164.6 kcal/mol
Entropy at 298.15 K (vibrations below 60 cm^-1 counted as 60): 498.4 J/(mol K)
Rotational constants (GHz): 1.175, 0.260, 0.238

**CC(C)c1cccc(C(=O)CS)c1, C11H14OS**

Vibrational wavenumbers, cm⁻¹: 24, 40, 54, 104, 136, 150, 182, 221, 234, 255, 274, 311, 322, 372, 425, 462, 473, 544, 563, 599, 673, 708, 716, 767, 814, 832, 848, 910, 926, 932, 949, 974, 1002, 1007, 1017, 1068, 1093, 1108, 1141, 1167, 1182, 1188, 1239, 1257, 1293, 1333, 1349, 1350, 1381, 1404, 1422, 1468, 1473, 1492, 1498, 1510, 1512, 1526, 1632, 1652, 1734, 2704, 3031, 3033, 3036, 3089, 3104, 3110, 3117, 3119, 3156, 3173, 3192, 3196, 3215
Zero-point energy: 139.5 kcal/mol
Entropy at 298.15 K (vibrations below 60 cm^-1 counted as 60): 486.4 J/(mol K)
Rotational constants (GHz): 0.905, 0.495, 0.358

**N#CC[SiH2]OCN, C3H8N2OSi**

Vibrational wavenumbers, cm⁻¹: 52, 64, 111, 126, 226, 244, 366, 413, 462, 472, 580, 663, 723, 767, 809, 840, 933, 941, 962, 968, 1044, 1172, 1177, 1185, 1286, 1404, 1426, 1440, 1524, 1685, 2248, 2279, 2284, 3058, 3060, 3116, 3130, 3528, 3624
Zero-point energy: 72.0 kcal/mol
Entropy at 298.15 K (vibrations below 60 cm^-1 counted as 60): 390.5 J/(mol K)
Rotational constants (GHz): 2.476, 1.957, 1.179